Tautomeric equilibria (calculated, gas phase, 298.15 K, machine-learned potential, ±0.4 kcal/mol)

tautomer A: tautomer B; ΔH (A to B) (kcal/mol); ΔG (A to B) (kcal/mol)
O=C1COC([N+](=O)[O-])=N1: O=[N+]([O-])c1nc(O)co1; 2.2; 2.3
O=c1[nH]c(CO)co1: OCc1coc(O)n1; 9.6; 9.6
OCc1coc(=S)[nH]1: OCc1coc(S)n1; 1.8; 1.3
O=C1COC(CO)=N1: OCc1nc(O)co1; 7.6; 7.4
O=C1COC(C(F)(F)F)=N1: Oc1coc(C(F)(F)F)n1; 3.2; 3.3
O=C1COC(C2CC2)=N1: Oc1coc(C2CC2)n1; 8.5; 8.5
OC1=NC(=Cc2ccccc2)OC1: Oc1coc(Cc2ccccc2)n1; -4.8; -5.1
OC1=COC(=Cc2ccccc2)N1: Oc1coc(Cc2ccccc2)n1; -23.8; -23.9
O=C1COC(=Cc2ccccc2)N1: Oc1coc(Cc2ccccc2)n1; 3.8; 3.8
O=C1COC(Cc2ccccc2)=N1: Oc1coc(Cc2ccccc2)n1; 7.1; 7.1
O=C1N=C(O)CO1: Oc1coc(O)n1; 16.0; 15.8
O=C1COC(O)=N1: Oc1coc(O)n1; 12.9; 12.7
O=c1[nH]c(O)co1: Oc1coc(O)n1; 5.5; 5.9
O=C1COC(=O)N1: Oc1coc(O)n1; 30.2; 30.2
Oc1coc(=S)[nH]1: Oc1coc(S)n1; -2.3; -2.6
OC1=NC(=S)OC1: Oc1coc(S)n1; 4.0; 3.3
O=C1COC(=S)N1: Oc1coc(S)n1; 19.2; 18.7
O=C1COC(S)=N1: Oc1coc(S)n1; 8.9; 8.7
O=c1[nH]c(C(F)(F)F)co1: Oc1nc(C(F)(F)F)co1; 7.7; 8.1
O=c1[nH]c(Cc2ccccc2)co1: Oc1nc(Cc2ccccc2)co1; 9.5; 9.6
O=c1[nH]c(F)co1: Oc1nc(F)co1; 5.3; 5.7